## Tautomeric equilibria (computed, gas phase, 298.15 K, from a machine-learned potential, ±1.7 kJ/mol)

| tautomer A | tautomer B | ΔH (A to B) (kJ/mol) | ΔG (A to B) (kJ/mol) | B at equilibrium (%) |
| --- | --- | --- | --- | --- |
| COc1ccnc(N)n1 | COc1cc[nH]c(=N)n1 | 59 | 59 | <1 |
| COc1ccnc(N)n1 | COc1ccnc(=N)[nH]1 | 90 | 89 | <1 |